## Reaction enthalpies from bond strengths (calculated, isolated molecules, 298.15 K, bond dissociation enthalpies in kJ/mol, ±2 kJ/mol)

CSCNOC(C)=O + S -> CS + CC(=O)ONCS: ΔH 19.5 kJ/mol
  broken: C-S in CSCNOC(C)=O 315.6, S-H in S 380.5
  formed: C-S in CS 311.1, S-H in CC(=O)ONCS 365.5

O=C(CCl)C(O)O + OO -> O + O=C(C(O)O)C(O)Cl: ΔH -283.9 kJ/mol
  broken: H-C in O=C(CCl)C(O)O 374.9, O-O in OO 209.5
  formed: H-O in O 496.4, C-O in O=C(C(O)O)C(O)Cl 371.9